**Calculated heats of reaction (isolated molecules, 298.15 K, machine-learned potential, ±0.03 eV)**

reaction: reaction enthalpy (eV) | Gibbs energy of reaction (eV)
NC(=O)C1CC(C(=O)O)CO1 + CN -> CNC(=O)C1COC(C(N)=O)C1 + O: -0.347 | -0.300